# Isomers (calculated, gas phase, 298.15 K)

## C12H11NO2 (±0.7 kcal/mol)

isomer	enthalpy above the lowest of these (kcal/mol)
c1ccc(Oc2ccc([C@H]3CO3)[nH]2)cc1	60.5
CC(=O)c1ccc(Oc2ccccc2)[nH]1	25.3
CC(=O)Oc1ccc(-c2ccccc2)[nH]1	13.4
O=C(O)c1cccc2cc(C3CC3)[nH]c12	10.4
O=C(O)Cc1ccc(-c2ccccc2)[nH]1	1.2
O=C(O)c1ccc(Cc2ccccc2)[nH]1	0.0

## C4H9ClN2O (±0.4 kcal/mol)

isomer	enthalpy above the lowest of these (kcal/mol)
CO/C(CN)=N/CCl	31.4
N=C(CCN)OCCl	23.4
C[C@H](N)C(=O)NCCl	2.1
CCNC(=O)[C@H](N)Cl	1.8
CC(=O)N[C@H](Cl)CN	0.0

## C9H10O2 (±0.2 kcal/mol)

isomer	enthalpy above the lowest of these (kcal/mol)
C#CCOC(=O)/C=C\C(=C)C	6.7
C#CCOC(=O)/C=C/C(=C)C	0.0

## C10H12ClN7O4 (±0.3 kcal/mol)

isomer	enthalpy above the lowest of these (kcal/mol)
Cc1cc(/N=C(/[N+](=O)[O-])[C@](Cl)(Oc2nnon2)N(C)C)c[nH]1	4.4
Cc1cc(/N=C(\[N+](=O)[O-])[C@](Cl)(Oc2nnon2)N(C)C)c[nH]1	0.0

## C5H6N2O2 (±0.19 kcal/mol)

isomer	enthalpy above the lowest of these (kcal/mol)
N#CCC/N=C\C(=O)O	3.7
N#CCC/N=C/C(=O)O	0.0

## C10H8N2O (±0.2 kcal/mol)

isomer	enthalpy above the lowest of these (kcal/mol)
O/N=C\c1ccc2ccncc2c1	2.6
O/N=C/c1ccc2ccncc2c1	0.0

## C8H13NO3 (±0.5 kcal/mol)

isomer	enthalpy above the lowest of these (kcal/mol)
N[C@H](CCO)c1cocc1CO	28.5
CCCOC(=O)[C@H]1C[C@@H]1C(N)=O	0.0

## C12H13N2OP (±0.7 kcal/mol)

isomer	enthalpy above the lowest of these (kcal/mol)
CP(C)c1cnccc1Oc1cccnc1	10.4
CP(C)[C@H]1NC(=O)[C@@H]1c1ccc(C#N)cc1	4.4
CP(C)[C@H]1C(=O)N[C@@H]1c1ccc(C#N)cc1	1.1
CP(C)c1ccnc(Oc2ccccc2)n1	0.0